Computed reaction enthalpies from bond strengths (isolated molecules, 298.15 K, bond dissociation enthalpies in kcal/mol, ±0.5 kcal/mol)

C=CCOC(C)C=C + S → C=CCS + C=CC(C)O
Broken: C-O in C=CCOC(C)C=C 71.8, S-H in S 90.9
Formed: C-S in C=CCS 60.4, O-H in C=CC(C)O 106.8
ΔH = 162.7 - 167.2 = -4.5 kcal/mol

N#Cc1nsnc1Cl + [H][H] → N#Cc1cnsn1 + Cl
Broken: C-Cl in N#Cc1nsnc1Cl 95.7, H-H in [H][H] 104.1
Formed: C-H in N#Cc1cnsn1 115.0, Cl-H in Cl 103.0
ΔH = 199.8 - 218.0 = -18.2 kcal/mol

COCC(=O)CC(N)=O + ClCl → COC(Cl)C(=O)CC(N)=O + Cl
Broken: C-H in COCC(=O)CC(N)=O 82.6, Cl-Cl in ClCl 57.8
Formed: C-Cl in COC(Cl)C(=O)CC(N)=O 69.3, H-Cl in Cl 103.0
ΔH = 140.4 - 172.3 = -31.9 kcal/mol